# Effects of one substituent (computed, isolated molecules, 298.15 K, ±0.6 kcal/mol)

## Bond dissociation enthalpy

| substituent | molecule | product | bond dissociation enthalpy (kcal/mol) |
| --- | --- | --- | --- |
| H | CSCc1ccc([N+](=O)[O-])cc1 | C[S] + [CH2]c1ccc([N+](=O)[O-])cc1 | 60.8 |
| methyl | CCSCc1ccc([N+](=O)[O-])cc1 | CC[S] + [CH2]c1ccc([N+](=O)[O-])cc1 | 61.6 |
| dihydroxyboryl | O=[N+]([O-])c1ccc(CSCB(O)O)cc1 | [CH2]c1ccc([N+](=O)[O-])cc1 + OB(O)C[S] | 61.9 |
| dimethylamino | CN(C)CSCc1ccc([N+](=O)[O-])cc1 | CN(C)C[S] + [CH2]c1ccc([N+](=O)[O-])cc1 | 62.0 |
| acetoxy | CC(=O)OCSCc1ccc([N+](=O)[O-])cc1 | CC(=O)OC[S] + [CH2]c1ccc([N+](=O)[O-])cc1 | 62.7 |
| 2-thienyl | O=[N+]([O-])c1ccc(CSCc2cccs2)cc1 | [CH2]c1ccc([N+](=O)[O-])cc1 + [S]Cc1cccs1 | 65.0 |

## Oxidation of the C(=O)-H group with hydrogen peroxide with OO

| substituent | molecule | product | reaction enthalpy (kcal/mol) |
| --- | --- | --- | --- |
| 2-furyl | O=CCC(=O)c1ccco1 | O=C(O)CC(=O)c1ccco1 + O | -88.8 |
| dimethylphosphino | CP(C)C(=O)CC=O | CP(C)C(=O)CC(=O)O + O | -88.5 |
| propargyl | C#CCC(=O)CC=O | C#CCC(=O)CC(=O)O + O | -88.5 |
| methoxycarbonyl | COC(=O)C(=O)CC=O | COC(=O)C(=O)CC(=O)O + O | -88.5 |
| 2-hydroxyethyl | O=CCC(=O)CCO | O=C(O)CC(=O)CCO + O | -88.4 |
| acetyl | CC(=O)C(=O)CC=O | CC(=O)C(=O)CC(=O)O + O | -88.4 |
| difluoromethyl | O=CCC(=O)C(F)F | O=C(O)CC(=O)C(F)F + O | -88.4 |
| benzyl | O=CCC(=O)Cc1ccccc1 | O=C(O)CC(=O)Cc1ccccc1 + O | -88.4 |
| fluoromethyl | O=CCC(=O)CF | O=C(O)CC(=O)CF + O | -88.4 |
| isopropenyl | C=C(C)C(=O)CC=O | C=C(C)C(=O)CC(=O)O + O | -88.2 |
| trifluoromethyl | O=CCC(=O)C(F)(F)F | O=C(O)CC(=O)C(F)(F)F + O | -88.0 |
| chloro | O=CCC(=O)Cl | O=C(O)CC(=O)Cl + O | -87.8 |

## Proton affinity

| substituent | molecule | product | proton affinity (kcal/mol) |
| --- | --- | --- | --- |
| chloro | CN(C)CN(C)C(=O)CCl | CN(C)CN(C)C(=[OH+])CCl | 217.9 |
| H | CC(=O)N(C)CN(C)C | CC(=[OH+])N(C)CN(C)C | 220.2 |
| methoxy | COCC(=O)N(C)CN(C)C | COCC(=[OH+])N(C)CN(C)C | 226.5 |
| acetamido | CC(=O)NCC(=O)N(C)CN(C)C | CC(=O)NCC(=[OH+])N(C)CN(C)C | 226.8 |
| methoxycarbonyl | COC(=O)CC(=O)N(C)CN(C)C | COC(=O)CC(=[OH+])N(C)CN(C)C | 228.7 |
| carbamoyl | CN(C)CN(C)C(=O)CC(N)=O | CN(C)CN(C)C(=[OH+])CC(N)=O | 228.9 |
| benzyl | CN(C)CN(C)C(=O)CCc1ccccc1 | CN(C)CN(C)C(=[OH+])CCc1ccccc1 | 229.0 |
| ethyl | CCCC(=O)N(C)CN(C)C | CCCC(=[OH+])N(C)CN(C)C | 230.6 |
| phenyl | CN(C)CN(C)C(=O)Cc1ccccc1 | CN(C)CN(C)C(=[OH+])Cc1ccccc1 | 231.2 |
| tert-butyl | CN(C)CN(C)C(=O)CC(C)(C)C | CN(C)CN(C)C(=[OH+])CC(C)(C)C | 232.1 |
| dimethylamino | CN(C)CC(=O)N(C)CN(C)C | CN(C)CC(=[OH+])N(C)CN(C)C | 232.8 |
| aminomethyl | CN(C)CN(C)C(=O)CCN | CN(C)CN(C)C(=[OH+])CCN | 235.6 |